**Vibrations, computed (gas phase, harmonic)**

CCc1ncc(NC(C)=O)cn1, C8H11N3O:

Frequencies (harmonic, cm-1): 18, 32, 45, 56, 118, 153, 226, 230, 308, 331, 407, 415, 426, 506, 518, 552, 615, 647, 660, 785, 799, 816, 866, 939, 970, 987, 998, 1016, 1057, 1058, 1076, 1093, 1197, 1261, 1265, 1294, 1300, 1329, 1376, 1401, 1407, 1415, 1477, 1480, 1493, 1498, 1506, 1520, 1552, 1612, 1637, 1767, 3042, 3055, 3072, 3113, 3124, 3130, 3134, 3135, 3170, 3245, 3631
Zero-point energy: 492.6 kJ/mol
Entropy at 298.15 K (vibrations below 60 cm^-1 counted as 60): 458.8 J/(mol K)
Rotational constants (GHz): 3.055, 0.430, 0.394

CC(=N)Cc1ccc([N+](=O)[O-])cc1, C9H10N2O2:

Frequencies (harmonic, cm-1): 29, 42, 56, 63, 141, 152, 210, 292, 326, 359, 395, 418, 479, 492, 528, 561, 640, 656, 708, 758, 796, 833, 854, 868, 874, 904, 957, 985, 1002, 1034, 1038, 1078, 1120, 1125, 1134, 1195, 1200, 1225, 1313, 1335, 1346, 1384, 1387, 1420, 1449, 1478, 1486, 1491, 1534, 1585, 1648, 1655, 1704, 3036, 3055, 3105, 3119, 3136, 3185, 3190, 3234, 3235, 3440
Zero-point energy: 475.4 kJ/mol
Entropy at 298.15 K (vibrations below 60 cm^-1 counted as 60): 458.8 J/(mol K)
Rotational constants (GHz): 2.133, 0.379, 0.353

CC#CS, C3H4S:

Frequencies (harmonic, cm-1): 17, 167, 178, 366, 368, 569, 975, 1054, 1057, 1086, 1419, 1488, 1494, 2266, 2688, 3049, 3124, 3125
Zero-point energy: 146.5 kJ/mol
Entropy at 298.15 K (vibrations below 60 cm^-1 counted as 60): 314.0 J/(mol K)
Rotational constants (GHz): 103.842, 2.223, 2.206